Computed proton affinity by substituent (isolated molecules, 298.15 K, machine-learned potential, ±0.02 eV)

substituent: molecule | product | proton affinity (eV)
- nitro: NC(S)C(=O)NC[N+](=O)[O-] | [NH3+]C(S)C(=O)NC[N+](=O)[O-] | 9.197
- fluoro: NC(S)C(=O)NCF | [NH3+]C(S)C(=O)NCF | 9.231
- trifluoromethyl: NC(S)C(=O)NCC(F)(F)F | [NH3+]C(S)C(=O)NCC(F)(F)F | 9.258
- hydroxy: NC(S)C(=O)NCO | [NH3+]C(S)C(=O)NCO | 9.318
- methoxy: COCNC(=O)C(N)S | COCNC(=O)C([NH3+])S | 9.402
- ethyl: CCCNC(=O)C(N)S | CCCNC(=O)C([NH3+])S | 9.521
- hydroxymethyl: NC(S)C(=O)NCCO | [NH3+]C(S)C(=O)NCCO | 9.529
- isopropyl: CC(C)CNC(=O)C(N)S | CC(C)CNC(=O)C([NH3+])S | 9.534